Proton affinities (calculated, isolated molecules, 298.15 K, from a machine-learned potential, ±0.02 eV):

O=[N+]([O-])c1sc(S)nc1C(F)F

ion formed: atom | proton affinity (eV)
O=[N+]([O-])c1sc(S)[nH+]c1C(F)F: N | 8.726
O=[N+]([O-])c1sc([SH2+])nc1C(F)F: S | 7.133

Nc1ccc2cc(S)oc2c1

[NH3+]c1ccc2cc(S)oc2c1: N | 9.161
Nc1ccc2cc([SH2+])oc2c1: S | 8.252

CC(=C=O)C1CO1

CC(=C=[OH+])C1CO1: O | 7.270

COc1ccc(CC#CS(C)=O)cc1

COc1ccc(CC#CS(C)=[OH+])cc1: O | 9.313
C[OH+]c1ccc(CC#CS(C)=O)cc1: O | 8.238